# Calculated tautomers (gas phase, 298.15 K, ±1.2 to 4 kJ/mol)

{"tautomer_a": "NCC1(OCc2ccc(O)cc2)CCSc2cc(S)ccc21", "tautomer_b": "NCC1(OCC2=CCC(=O)C=C2)CCSC2=C1C=CC(=S)C2", "delta_h_a_to_b_kj_per_mol": 166.8, "delta_g_a_to_b_kj_per_mol": 164.8, "b_at_equilibrium": "<1"}
{"tautomer_a": "NCC1(OCc2ccc(O)cc2)CCSc2cc(S)ccc21", "tautomer_b": "NCC1(OCc2ccc(O)cc2)CCSC2=C1C=CC(=S)C2", "delta_h_a_to_b_kj_per_mol": 86.2, "delta_g_a_to_b_kj_per_mol": 91.4, "b_at_equilibrium": "<1"}
{"tautomer_a": "NCC1(OCc2ccc(O)cc2)CCSc2cc(S)ccc21", "tautomer_b": "NCC1(OCC2=CCC(=O)C=C2)CCSc2cc(S)ccc21", "delta_h_a_to_b_kj_per_mol": 73.9, "delta_g_a_to_b_kj_per_mol": 71.7, "b_at_equilibrium": "<1"}
{"tautomer_a": "O=C(C=C(O)CO)C[SiH3]", "tautomer_b": "O=C(C=C(O)C[SiH3])CO", "delta_h_a_to_b_kj_per_mol": -9.3, "delta_g_a_to_b_kj_per_mol": -8.9, "b_at_equilibrium": 97}
{"tautomer_a": "O=C(C=C(O)CO)C[SiH3]", "tautomer_b": "OC=C(O)C=C(O)C[SiH3]", "delta_h_a_to_b_kj_per_mol": 62.3, "delta_g_a_to_b_kj_per_mol": 60.4, "b_at_equilibrium": "<1"}
{"tautomer_a": "O=C(C=C(O)CO)C[SiH3]", "tautomer_b": "OCC(O)=CC(O)=C[SiH3]", "delta_h_a_to_b_kj_per_mol": 64.2, "delta_g_a_to_b_kj_per_mol": 64.3, "b_at_equilibrium": "<1"}
{"tautomer_a": "O=C(C=C(O)CO)C[SiH3]", "tautomer_b": "O=CC(O)C=C(O)C[SiH3]", "delta_h_a_to_b_kj_per_mol": 51.7, "delta_g_a_to_b_kj_per_mol": 51.4, "b_at_equilibrium": "<1"}
{"tautomer_a": "C=Cc1cccc(O)n1", "tautomer_b": "C=Cc1cccc(=O)[nH]1", "delta_h_a_to_b_kj_per_mol": 3.2, "delta_g_a_to_b_kj_per_mol": 1.7, "b_at_equilibrium": 34}
{"tautomer_a": "CC(N=O)c1ccc(N)cc1", "tautomer_b": "CC(NO)=C1C=CC(=N)C=C1", "delta_h_a_to_b_kj_per_mol": 53.7, "delta_g_a_to_b_kj_per_mol": 53.3, "b_at_equilibrium": "<1"}
{"tautomer_a": "CC(N=O)c1ccc(N)cc1", "tautomer_b": "C=C(NO)c1ccc(N)cc1", "delta_h_a_to_b_kj_per_mol": -16.6, "delta_g_a_to_b_kj_per_mol": -14.4, "b_at_equilibrium": ">99"}
{"tautomer_a": "CC(N=O)c1ccc(N)cc1", "tautomer_b": "CC(=NO)c1ccc(N)cc1", "delta_h_a_to_b_kj_per_mol": -78.9, "delta_g_a_to_b_kj_per_mol": -77.3, "b_at_equilibrium": ">99"}
{"tautomer_a": "Oc1cncc(Cc2ccccc2)c1", "tautomer_b": "OC1=CC(=Cc2ccccc2)C=NC1", "delta_h_a_to_b_kj_per_mol": 89.9, "delta_g_a_to_b_kj_per_mol": 88.4, "b_at_equilibrium": "<1"}
{"tautomer_a": "Oc1cncc(Cc2ccccc2)c1", "tautomer_b": "O=C1C=C(Cc2ccccc2)C=NC1", "delta_h_a_to_b_kj_per_mol": 68.7, "delta_g_a_to_b_kj_per_mol": 65.6, "b_at_equilibrium": "<1"}
{"tautomer_a": "Oc1cncc(Cc2ccccc2)c1", "tautomer_b": "OC1=CN=CC(=Cc2ccccc2)C1", "delta_h_a_to_b_kj_per_mol": 101.1, "delta_g_a_to_b_kj_per_mol": 101.9, "b_at_equilibrium": "<1"}
{"tautomer_a": "Oc1cncc(Cc2ccccc2)c1", "tautomer_b": "O=C1C=NC=C(Cc2ccccc2)C1", "delta_h_a_to_b_kj_per_mol": 80.2, "delta_g_a_to_b_kj_per_mol": 77.3, "b_at_equilibrium": "<1"}
{"tautomer_a": "O=C1NCC1F", "tautomer_b": "OC1=C(F)CN1", "delta_h_a_to_b_kj_per_mol": 139.7, "delta_g_a_to_b_kj_per_mol": 139.9, "b_at_equilibrium": "<1"}
{"tautomer_a": "O=C1NCC1F", "tautomer_b": "OC1=NCC1F", "delta_h_a_to_b_kj_per_mol": 60.5, "delta_g_a_to_b_kj_per_mol": 61.8, "b_at_equilibrium": "<1"}
{"tautomer_a": "O=NC(CCl)c1ccco1", "tautomer_b": "ON=C(CCl)c1ccco1", "delta_h_a_to_b_kj_per_mol": -80.5, "delta_g_a_to_b_kj_per_mol": -76.7, "b_at_equilibrium": ">99"}